# Calculated reaction thermochemistry (isolated molecules, 298.15 K, ±0.03 eV)

reaction: type; heat of reaction (eV); ΔG (eV)
CS(=O)(=O)CC=CS + C=CC=C = CS(=O)(=O)CC1CC=CCC1S: Diels-Alder reaction with 1,3-butadiene; -1.678; -0.998
CS(=O)(=O)CC=CS + BrBr = CS(=O)(=O)CC(Br)C(S)Br: addition of bromine to the C=C bond; -0.983; -0.442
CS(=O)(=O)CC=CS + Br = CS(=O)(=O)CC(Br)CS: addition of hydrogen bromide to the C=C bond; -0.630; -0.127
CS(=O)(=O)CC=CS + Cl = CS(=O)(=O)CC(Cl)CS: addition of hydrogen chloride to the C=C bond; -0.544; -0.043
CS(=O)(=O)OC=CCO + [H][H] = CS(=O)(=O)OCCCO: hydrogenation of the C=C bond; -1.397; -1.002
CS(=O)(=O)OC=CCO + Br = CS(=O)(=O)OC(Br)CCO: addition of hydrogen bromide to the C=C bond; -0.837; -0.354
CS(=O)(=O)OC=CCO + ClCl = CS(=O)(=O)OC=CC(O)Cl + Cl: chlorination of a saturated carbon; -1.355; -1.354
CS(=O)(=O)OC=CCO + C=CC=C = CS(=O)(=O)OC1CC=CCC1CO: Diels-Alder reaction with 1,3-butadiene; -1.984; -1.319
CS(=O)(=O)OC=CCS + O = CS(=O)(=O)OC(O)CCS: addition of water to the C=C bond; -0.829; -0.321
CS(=O)(=O)OC=CCS + Cl = CS(=O)(=O)OCC(Cl)CS: addition of hydrogen chloride to the C=C bond; -0.684; -0.190
CS(=O)(=O)OC=CCS + ClCl = CS(=O)(=O)OC=CC(S)Cl + Cl: chlorination of a saturated carbon; -1.104; -1.073
CS(=O)(=O)OC=CCS + C = C=COS(C)(=O)=O + CCS: exchange of groups with methane; 0.244; 0.124
CS(=O)CC=CCl + Cl = CS(=O)CCC(Cl)Cl: addition of hydrogen chloride to the C=C bond; -0.523; -0.052
CS(=O)CC=CCl + ClCl = O=S(CCl)CC=CCl + Cl: chlorination of a saturated carbon; -1.085; -1.052
CS(=O)CC=CCl + [H][H] = CS(=O)CCCCl: hydrogenation of the C=C bond; -1.267; -0.892
CS(=O)CC=CCl + ClCl = CS(=O)C(Cl)C=CCl + Cl: chlorination of a saturated carbon; -1.102; -1.088
CSC=CCBr + C=CC=C = CSC1CC=CCC1CBr: Diels-Alder reaction with 1,3-butadiene; -1.711; -1.045
CSC=CCBr + C = CBr + CC=CSC: exchange of groups with methane; 0.160; 0.083
CSC=CCBr + N = CSC=CCN + Br: exchange of bromine for amino; 0.236; 0.252
CSC=CCBr + Cl = CSCC(Cl)CBr: addition of hydrogen chloride to the C=C bond; -0.600; -0.112
CSC=CCC(C)(C)C + O = CSCC(O)CC(C)(C)C: addition of water to the C=C bond; -0.407; 0.097
CSC=CCC(C)(C)C + BrBr = CSC(Br)C(Br)CC(C)(C)C: addition of bromine to the C=C bond; -1.086; -0.567
CSC=CCC(C)(C)C + Cl = CSCC(Cl)CC(C)(C)C: addition of hydrogen chloride to the C=C bond; -0.489; -0.019
CSC=CCC(C)(C)C + C = CC(C)(C)C + CC=CSC: exchange of groups with methane; 0.125; 0.058
CSC=CCC(F)(F)F + O = CSCC(O)CC(F)(F)F: addition of water to the C=C bond; -0.454; 0.057
CSC=CCC(F)(F)F + Cl = CSCC(Cl)CC(F)(F)F: addition of hydrogen chloride to the C=C bond; -0.545; -0.063
CSC=CCC(F)(F)F + OO = CS(=O)C=CCC(F)(F)F + O: oxidation of the sulfur atom with hydrogen peroxide; -2.165; -2.094
CSC=CCC(F)(F)F + Cl = CSC(Cl)CCC(F)(F)F: addition of hydrogen chloride to the C=C bond; -0.602; -0.125
CSC=CCC1CC1 + BrBr = CSC(Br)C(Br)CC1CC1: addition of bromine to the C=C bond; -1.183; -0.663
CSC=CCC1CC1 + C = CC1CC1 + CC=CSC: exchange of groups with methane; 0.128; 0.020
CSC=CCC1CC1 + C=CC=C = CSC1CC=CCC1CC1CC1: Diels-Alder reaction with 1,3-butadiene; -1.662; -0.989
CSC=CCC1CC1 + ClCl = CSC=CCC1CC1Cl + Cl: chlorination of a saturated carbon; -1.236; -1.206
CSC=CCC=O + C#N = CSC=CCC(O)C#N: addition of hydrogen cyanide to the carbonyl group; -0.629; -0.130
CSC=CCC=O + OO = CS(=O)C=CCC=O + O: oxidation of the sulfur atom with hydrogen peroxide; -2.152; -2.069
CSC=CCC=O + CO = COC(O)CC=CSC: addition of methanol to the carbonyl group; -0.523; 0.054
CSC=CCC=O + Cl = CSCC(Cl)CC=O: addition of hydrogen chloride to the C=C bond; -0.614; -0.135
CSC=CCF + ClCl = CSC=CC(F)Cl + Cl: chlorination of a saturated carbon; -1.333; -1.299
CSC=CCF + Br = CSC(Br)CCF: addition of hydrogen bromide to the C=C bond; -0.757; -0.271
CSC=CCF + Cl = CSCC(Cl)CF: addition of hydrogen chloride to the C=C bond; -0.620; -0.125
CSC=CCF + C = CC=CSC + CF: exchange of groups with methane; 0.193; 0.124
CSC=CCNC(C)=O + Br = CSC(Br)CCNC(C)=O: addition of hydrogen bromide to the C=C bond; -0.778; -0.279
CSC=CCNC(C)=O + O = CC(=O)O + CSC=CCN: hydrolysis of the C(=O)-N bond; 0.233; 0.176
CSC=CCNC(C)=O + [H][H] = CSCCCNC(C)=O: hydrogenation of the C=C bond; -1.275; -0.869
CSC=CC[N+](=O)[O-] + ClCl = CSC=CC(Cl)[N+](=O)[O-] + Cl: chlorination of a saturated carbon; -1.063; -1.045
CSC=CC[N+](=O)[O-] + 3 [H][H] = CSC=CCN + 2 O: reduction of the nitro group with hydrogen; -4.497; -4.354
CSC=CC[N+](=O)[O-] + O = CSCC(O)C[N+](=O)[O-]: addition of water to the C=C bond; -0.504; 0.022
CSC=CC[N+](=O)[O-] + OO = CS(=O)C=CC[N+](=O)[O-] + O: oxidation of the sulfur atom with hydrogen peroxide; -2.156; -2.071